# Computed electron affinities of radicals (isolated molecules, 298.15 K, ±2 kJ/mol)

radical: anion, electron affinity (kJ/mol)
O=[N+]([O-])C1=Cc2cccc([N+](=O)[O-])c2[N]1: O=[N+]([O-])c1cc2cccc([N+](=O)[O-])c2[n-]1, 379
O=C([CH]CF)C=CC(F)(F)F: O=C(C=CC(F)(F)F)[CH-]CF, 273
C=COCC(=C)[CH]C#N: C=COCC(=C)[CH-]C#N, 188
[CH2]C(=O)NC1CCCC(S(C)(=O)=O)C1: [CH2-]C(=O)NC1CCCC(S(C)(=O)=O)C1, 190
CC(=O)[N]C1CCCC(S(C)(=O)=O)C1: CC(=O)[N-]C1CCCC(S(C)(=O)=O)C1, 307
CC(=O)NC1CCC[C](S(C)(=O)=O)C1: CC(=O)NC1CCC[C-](S(C)(=O)=O)C1, 224
[CH2]S(=O)(=O)C1CCCC(NC(C)=O)C1: [CH2-]S(=O)(=O)C1CCCC(NC(C)=O)C1, 235
C=Cc1cncc(C[NH])c1: C=Cc1cncc(C[NH-])c1, 118